Bonds broken and formed, calculated (gas phase, 298.15 K, bond dissociation enthalpies in kJ/mol, from a machine-learned potential, ±1.9 kJ/mol)

CC(C)C(F)CBr + methane, C → CC(C)C(C)F + bromomethane, CBr; broken C-C in CC(C)C(F)CBr 378.1, C-H in methane, C 438.0; formed C-C in CC(C)C(C)F 385.0, C-H in bromomethane, CBr 420.9; ΔH 816.1 - 805.9 = 10.2 kJ/mol

O=[N+]([O-])c1ncon1 + chloromethane, CCl → Cc1nc([N+](=O)[O-])no1 + hydrogen chloride, Cl; broken C-H in O=[N+]([O-])c1ncon1 505.0, C-Cl in chloromethane, CCl 349.7; formed C-C in Cc1nc([N+](=O)[O-])no1 491.4, H-Cl in hydrogen chloride, Cl 431.1; ΔH 854.7 - 922.5 = -67.8 kJ/mol

CC(C)C=O + water, O → 2-propanol, CC(C)O + formaldehyde, C=O; broken C-C in CC(C)C=O 343.1, O-H in water, O 496.4; formed C-O in 2-propanol, CC(C)O 398.9, C-H in formaldehyde, C=O 368.5; ΔH 839.5 - 767.4 = 72.1 kJ/mol